Enthalpies of isomers (calculated, isolated molecules, 298.15 K, ±0.2 kcal/mol)

C6H12O4S

| isomer | relative enthalpy (kcal/mol) |
| --- | --- |
| CO[C@@H](C[S@@](C)=O)OC(C)=O | 0.2 |
| CO[C@@H](C[S@](C)=O)OC(C)=O | 0.0 |

C8H6FNOS

| isomer | relative enthalpy (kcal/mol) |
| --- | --- |
| C[C@@]1(F)c2sccc2O[C@@H]1C#N | 1.1 |
| C[C@@]1(F)c2sccc2O[C@H]1C#N | 0.0 |

C9H10N2O

| isomer | relative enthalpy (kcal/mol) |
| --- | --- |
| CC(=O)/C=N\Cc1ccncc1 | 5.4 |
| CC(=O)/C=N/Cc1ccncc1 | 0.0 |

C12H12N2S

| isomer | relative enthalpy (kcal/mol) |
| --- | --- |
| C=C[C@@H](S/C=C/C#N)c1ccc(N)cc1 | 0.1 |
| C=C[C@@H](S/C=C\C#N)c1ccc(N)cc1 | 0.0 |